Computed enthalpies of isomers (isolated molecules, 298.15 K, ±0.6 kcal/mol)

C12H11NO2

| isomer | relative enthalpy (kcal/mol) |
| --- | --- |
| NC(=O)c1ccc(Cc2ccccc2)o1 | 0.0 |
| CC(=O)Cc1ccc(-c2ccncc2)o1 | 16.8 |

C17H15BrF3NO

| isomer | relative enthalpy (kcal/mol) |
| --- | --- |
| O=CC#CN1[C@H](Cc2ccccc2C(F)(F)F)C[C@H]2CC[C@]21Br | 0.0 |
| O=CC#CN1[C@H](Cc2ccccc2C(F)(F)F)C[C@@H]2CC[C@@]21Br | 0.8 |
| O=CC#CN1[C@H](Cc2ccccc2C(F)(F)F)C[C@@H]2CC[C@]21Br | 26.4 |

C12H14O2S

| isomer | relative enthalpy (kcal/mol) |
| --- | --- |
| CC(=O)COC(=S)CCc1ccccc1 | 0.0 |
| CS[C@H](O)/C=C/C(=O)Cc1ccccc1 | 7.0 |
| Cc1ccc(CC(=O)SC[C@H]2CO2)cc1 | 13.6 |
| C=C[C@H](OC(=O)CC(=C)C)c1cccs1 | 15.2 |
| CC#CCC(=O)O[C@H](C)Cc1cccs1 | 23.3 |
| C=CO[C@H](/C=C\Oc1ccccc1)SC | 38.6 |
| C=C[C@H](O/C=C\c1ccccc1)[S@@](C)=O | 43.6 |
| COc1ccc(C=C=CC[S@](C)=O)cc1 | 53.0 |

C4H4F3NO2

| isomer | relative enthalpy (kcal/mol) |
| --- | --- |
| O=C(CC(F)(F)F)/N=C\O | 0.0 |
| CC(=O)/N=C/OC(F)(F)F | 11.1 |
| C=NC(=O)COC(F)(F)F | 23.4 |
| C=NOC(=O)CC(F)(F)F | 40.8 |
| CC(=O)O/N=C/C(F)(F)F | 41.8 |